Calculated forces (±9 meV/Å), one bond to hydrogen stretched or pressed. Atoms in the order of the SMILES, hydrogens last

| molecule | bond | relaxed length (Å) | length (Å) | force on H, away from its neighbour (meV/Å) | energy above the relaxed shape (meV) |
| --- | --- | --- | --- | --- | --- |
| O=C[C@H]1N[C@H]1c1ccco1 | C7–H15 | 1.075 | 1.290 | -4392 | 574 |
| CC(=O)NC1C=CCC=C1 | C1–H13 | 1.089 | 1.307 | -4003 | 536 |
| CC(C)(C)COC(=N)CCCO | C1–H14 | 1.088 | 1.416 | -4507 | 997 |